Bond dissociation enthalpies, calculated (isolated molecules, 298.15 K, some bonds left out, from a machine-learned potential, ±3 kJ/mol)

CP(C)(=O)c1cccc(-c2ccccc2)c1:

| bond | radicals formed | bond dissociation enthalpy (kJ/mol) |
| --- | --- | --- |
| C-P | methyl radical ([CH3]) + C[P](=O)c1cccc(-c2ccccc2)c1 | 357 |
| C-P | C[P](C)=O + [c]1cccc(-c2ccccc2)c1 | 407 |
| C-H | [CH2]P(C)(=O)c1cccc(-c2ccccc2)c1 + hydrogen atom ([H]) | 430 |
| C-H | CP(C)(=O)c1[c]c(-c2ccccc2)ccc1 + hydrogen atom ([H]) | 465 |
| C-H | CP(C)(=O)c1[c]ccc(-c2ccccc2)c1 + hydrogen atom ([H]) | 468 |
| C-H | CP(C)(=O)c1cccc(-c2[c]cccc2)c1 + hydrogen atom ([H]) | 470 |
| C-H | CP(C)(=O)c1cc[c]c(-c2ccccc2)c1 + hydrogen atom ([H]) | 471 |
| C-H | CP(C)(=O)c1c[c]cc(-c2ccccc2)c1 + hydrogen atom ([H]) | 471 |
| C-H | CP(C)(=O)c1cccc(-c2c[c]ccc2)c1 + hydrogen atom ([H]) | 472 |
| C-H | CP(C)(=O)c1cccc(-c2cc[c]cc2)c1 + hydrogen atom ([H]) | 473 |
| C-C | CP(C)(=O)c1c[c]ccc1 + phenyl radical ([c]1ccccc1) | 494 |

O=S(=O)(CCO)NCC1CC1:

| bond | radicals formed | bond dissociation enthalpy (kJ/mol) |
| --- | --- | --- |
| N-S | O=[S](=O)CCO + [NH]CC1CC1 | 318 |
| C-S | O=[S](=O)NCC1CC1 + [CH2]CO | 320 |
| C-N | [NH]S(=O)(=O)CCO + [CH2]C1CC1 | 365 |
| C-C | [CH2]S(=O)(=O)NCC1CC1 + [CH2]O | 381 |
| C-H | O=S(=O)(C[CH]O)NCC1CC1 + hydrogen atom ([H]) | 393 |
| C-H | O=S(=O)(CCO)N[CH]C1CC1 + hydrogen atom ([H]) | 394 |
| C-O | [CH2]CS(=O)(=O)NCC1CC1 + hydroxyl radical ([OH]) | 400 |
| C-C | [CH2]NS(=O)(=O)CCO + [CH]1CC1 | 400 |
| N-H | O=S(=O)(CCO)[N]CC1CC1 + hydrogen atom ([H]) | 422 |
| C-H | O=S(=O)([CH]CO)NCC1CC1 + hydrogen atom ([H]) | 427 |
| O-H | [O]CCS(=O)(=O)NCC1CC1 + hydrogen atom ([H]) | 450 |
| C-H | O=S(=O)(CCO)NC[C]1CC1 + hydrogen atom ([H]) | 452 |
| C-H | O=S(=O)(CCO)NCC1[CH]C1 + hydrogen atom ([H]) | 458 |

FC(F)(F)c1ccc2cccc(Br)c2c1:

| bond | radicals formed | bond dissociation enthalpy (kJ/mol) |
| --- | --- | --- |
| C-Br | FC(F)(F)c1ccc2ccc[c]c2c1 + bromine atom ([Br]) | 343 |
| C-C | F[C](F)F + Brc1cccc2cc[c]cc12 | 463 |
| C-H | FC(F)(F)c1ccc2c[c]cc(Br)c2c1 + hydrogen atom ([H]) | 473 |
| C-H | FC(F)(F)c1c[c]c2cccc(Br)c2c1 + hydrogen atom ([H]) | 476 |
| C-H | FC(F)(F)c1ccc2[c]ccc(Br)c2c1 + hydrogen atom ([H]) | 476 |
| C-H | FC(F)(F)c1ccc2cc[c]c(Br)c2c1 + hydrogen atom ([H]) | 477 |
| C-H | FC(F)(F)c1[c]cc2cccc(Br)c2c1 + hydrogen atom ([H]) | 479 |
| C-H | FC(F)(F)c1[c]c2c(Br)cccc2cc1 + hydrogen atom ([H]) | 480 |
| C-F | fluorine atom ([F]) + F[C](F)c1ccc2cccc(Br)c2c1 | 494 |

Cc1c[nH]c2cc(Cc3ccccc3)ccc12:

| bond | radicals formed | bond dissociation enthalpy (kJ/mol) |
| --- | --- | --- |
| C-H | Cc1c[nH]c2cc([CH]c3ccccc3)ccc12 + hydrogen atom ([H]) | 344 |
| C-H | [CH2]c1c[nH]c2cc(Cc3ccccc3)ccc12 + hydrogen atom ([H]) | 373 |
| N-H | CC1=C[N]c2cc(Cc3ccccc3)ccc21 + hydrogen atom ([H]) | 374 |
| C-C | [CH2]c1ccc2c(C)c[nH]c2c1 + phenyl radical ([c]1ccccc1) | 376 |
| C-C | Cc1c[nH]c2c[c]ccc12 + benzyl radical ([CH2]c1ccccc1) | 380 |
| C-C | methyl radical ([CH3]) + [c]1c[nH]c2cc(Cc3ccccc3)ccc12 | 462 |
| C-H | Cc1c[nH]c2cc(Cc3c[c]ccc3)ccc12 + hydrogen atom ([H]) | 470 |
| C-H | Cc1c[nH]c2cc(Cc3[c]cccc3)ccc12 + hydrogen atom ([H]) | 471 |
| C-H | Cc1c[nH]c2cc(Cc3cc[c]cc3)ccc12 + hydrogen atom ([H]) | 472 |
| C-H | Cc1c[nH]c2cc(Cc3ccccc3)c[c]c12 + hydrogen atom ([H]) | 472 |
| C-H | Cc1c[nH]c2cc(Cc3ccccc3)[c]cc12 + hydrogen atom ([H]) | 472 |
| C-H | Cc1c[nH]c2[c]c(Cc3ccccc3)ccc12 + hydrogen atom ([H]) | 475 |